One bond to hydrogen stretched or pressed, computed positions (Å) and forces (kcal/mol/Å, ±0.2). Atoms in the order of the SMILES, hydrogens last

molecule,bond,relaxed length (Å),length (Å),"force on H, away from its neighbour (kcal/mol/Å)",energy above the relaxed shape (kcal/mol)
CC(=O)/C(C)=C/c1ccccc1,C9–H21,1.081,1.189,-64.4,3.9
CCC/N=C(/CSC)OC,C6–H19,1.088,1.197,-61.7,3.7
OB(O)[C@@H]1C=C(Oc2ccccc2)C1,C11–H21,1.080,1.188,-64.5,3.9
C=C[C@@H](Oc1ccccc1)S/C=C/CF,C14–H27,1.091,1.418,-99.1,22.2

CC(=O)/C(C)=C/c1ccccc1

24
positions, forces
C -0.988 3.502 -0.126 0.4 0.1 0.3
C -1.596 2.309 -0.825 -1.1 0.1 -0.9
O -2.558 2.447 -1.557 0.7 -0.2 0.5
C -1.018 0.949 -0.622 0.3 -0.1 0.3
C -1.695 -0.159 -1.367 0.4 -0.3 -0.5
C 0.042 0.775 0.183 0.6 0.4 0.2
C 0.692 -0.530 0.449 -0.7 -0.7 0.7
C 1.739 -0.977 -0.357 2.5 0.1 -2.7
C 2.352 -2.200 -0.105 44.1 -18.3 -35.4
C 1.926 -2.989 0.957 2.1 -1.9 -0.7
C 0.884 -2.549 1.767 -0.2 0.5 -0.1
C 0.272 -1.327 1.515 0.3 0.2 0.0
H -1.024 3.379 0.956 0.1 0.0 -0.2
H -1.553 4.384 -0.409 0.0 0.1 0.0
H 0.055 3.630 -0.413 -0.3 -0.1 0.1
H -2.745 -0.217 -1.083 -0.3 0.0 0.1
H -1.215 -1.115 -1.171 -0.1 0.2 0.1
H -1.675 0.040 -2.437 -0.1 0.0 0.1
H 0.471 1.636 0.685 -0.2 -0.2 -0.2
H 2.067 -0.366 -1.188 -0.2 -0.3 0.6
H 3.239 -2.570 -0.805 -48.0 20.1 37.9
H 2.401 -3.939 1.152 -0.2 0.2 0.1
H 0.546 -3.158 2.594 0.3 0.0 -0.4
H -0.539 -0.987 2.144 -0.3 0.0 0.1

CCC/N=C(/CSC)OC

25
positions, forces
C 0.514 -1.809 -2.429 0.3 0.4 -0.4
C -0.642 -2.283 -1.564 0.3 -1.0 0.5
C -0.603 -1.674 -0.173 -0.1 0.0 -0.2
N -0.775 -0.228 -0.260 -0.3 0.4 -0.2
C -0.623 0.448 0.801 -0.8 0.8 2.3
C -0.733 1.941 0.735 -26.6 22.0 43.0
S 0.890 2.753 0.726 -1.0 0.2 1.4
C 1.544 2.085 -0.813 -0.6 0.1 0.0
O -0.297 -0.160 1.971 0.1 0.3 0.1
C -0.259 0.607 3.170 0.0 0.2 0.7
H 0.469 -2.239 -3.429 0.0 0.1 0.4
H 1.470 -2.092 -1.985 -0.1 0.1 -0.1
H 0.495 -0.724 -2.524 0.0 -0.3 -0.1
H -1.590 -2.020 -2.034 -0.5 0.1 -0.2
H -0.618 -3.372 -1.471 -0.1 0.6 0.0
H 0.346 -1.916 0.316 0.0 0.0 0.0
H -1.392 -2.097 0.455 0.2 0.2 -0.2
H -1.266 2.190 -0.179 -1.1 0.9 1.6
H -1.322 2.406 1.668 29.7 -23.9 -48.5
H 1.623 1.002 -0.767 0.2 -0.4 0.0
H 2.532 2.521 -0.939 0.3 0.0 0.1
H 0.913 2.368 -1.651 -0.1 0.1 -0.2
H -1.247 0.996 3.418 0.6 -0.3 -0.1
H 0.459 1.422 3.097 -0.4 -0.4 0.0
H 0.054 -0.084 3.946 0.0 -0.2 0.1

OB(O)[C@@H]1C=C(Oc2ccccc2)C1

25
positions, forces
O 0.440 1.317 -4.687 0.3 0.3 -0.9
B 0.609 1.007 -3.374 0.0 -0.4 1.2
O 1.851 1.161 -2.823 0.1 0.1 0.3
C -0.597 0.436 -2.540 -0.3 0.5 -0.3
C -0.529 0.637 -1.028 0.3 -0.4 -0.4
C -0.353 -0.675 -0.802 -0.2 0.8 -0.2
O -0.131 -1.482 0.258 0.2 -0.4 0.6
C -0.120 -0.873 1.503 0.0 -0.3 -0.2
C -1.213 -0.148 1.958 1.2 -0.4 0.4
C -1.173 0.397 3.236 -0.7 1.4 2.5
C -0.058 0.213 4.048 0.9 23.4 54.6
C 1.023 -0.524 3.578 1.1 0.7 2.6
C 0.998 -1.069 2.300 -0.9 0.2 -0.7
C -0.434 -1.108 -2.230 -0.1 -0.2 -0.1
H 1.259 1.619 -5.087 -0.3 -0.1 0.1
H 1.847 0.942 -1.887 0.0 0.1 -0.6
H -1.563 0.665 -2.991 0.1 -0.2 0.0
H -0.594 1.513 -0.401 0.0 -0.1 0.1
H -2.077 -0.021 1.323 -0.3 0.1 -0.1
H -2.020 0.961 3.601 0.0 -0.1 -0.3
H -0.032 0.680 5.140 -1.4 -25.3 -59.3
H 1.890 -0.674 4.205 0.1 -0.1 0.0
H 1.825 -1.647 1.914 -0.1 0.1 0.2
H 0.463 -1.581 -2.632 -0.1 -0.1 0.0
H -1.309 -1.703 -2.486 0.2 0.2 0.1

C=C[C@@H](Oc1ccccc1)S/C=C/CF

28
positions, forces
C 1.388 1.752 -2.285 0.1 0.4 -1.0
C 2.026 1.078 -1.333 0.1 -0.4 0.3
C 1.416 0.651 -0.037 0.4 0.5 -0.4
O 0.093 1.109 0.014 -0.1 0.0 0.3
C -0.559 1.132 1.220 -0.3 0.2 0.0
C -1.885 1.559 1.158 0.2 0.0 0.3
C -2.636 1.648 2.318 0.0 0.1 -0.1
C -2.077 1.310 3.548 0.0 -0.1 0.3
C -0.760 0.880 3.599 0.2 0.1 -0.4
C 0.010 0.784 2.440 -0.3 -0.1 -0.2
S 1.547 -1.163 0.177 -0.3 -0.7 -0.2
C 0.692 -1.674 -1.262 -0.8 2.2 -0.2
C 0.756 -2.916 -1.738 2.4 -4.0 -7.4
C -0.022 -3.379 -2.923 47.4 -20.2 -57.3
F -0.751 -2.344 -3.478 7.1 -8.5 1.4
H 0.358 2.052 -2.168 0.1 -0.1 0.1
H 1.896 2.014 -3.202 -0.4 -0.2 0.6
H 3.057 0.773 -1.462 0.0 0.0 0.1
H 2.005 1.050 0.794 -0.2 -0.2 0.0
H -2.301 1.817 0.195 -0.1 0.0 -0.2
H -3.662 1.982 2.262 -0.1 0.0 -0.1
H -2.663 1.378 4.452 -0.1 0.0 0.0
H -0.315 0.606 4.545 0.0 0.0 0.2
H 1.024 0.425 2.508 0.2 0.0 0.2
H 0.062 -0.928 -1.729 0.7 -0.1 0.0
H 1.386 -3.663 -1.268 -0.4 -0.3 -0.4
H 0.843 -3.882 -3.928 -60.5 33.9 70.8
H -0.727 -4.166 -2.648 4.6 -2.6 -6.7